## Calculated bond lengths and angles (gas phase, atoms numbered as in the SMILES, hydrogens last)

### NC[C@H]1C[C@H](Cl)C(=O)O1

{"bond": "N1-C2", "length_angstrom": 1.456}
{"bond": "C2-C3", "length_angstrom": 1.513}
{"bond": "C3-C4", "length_angstrom": 1.525}
{"bond": "C4-C5", "length_angstrom": 1.511}
{"bond": "C5-Cl6", "length_angstrom": 1.790}
{"bond": "C5-C7", "length_angstrom": 1.524}
{"bond": "C7=O8", "length_angstrom": 1.193}
{"bond": "C7-O9", "length_angstrom": 1.353}
{"bond": "O9-C3", "length_angstrom": 1.448}

{"angle": "N1-C2-C3", "value_degrees": 110.3}
{"angle": "C2-C3-C4", "value_degrees": 115.4}
{"angle": "C2-C3-O9", "value_degrees": 107.8}
{"angle": "C4-C3-O9", "value_degrees": 104.6}
{"angle": "C3-C4-C5", "value_degrees": 102.2}
{"angle": "C4-C5-Cl6", "value_degrees": 111.5}
{"angle": "C4-C5-C7", "value_degrees": 102.7}
{"angle": "Cl6-C5-C7", "value_degrees": 107.2}
{"angle": "C5-C7-O8", "value_degrees": 127.9}
{"angle": "C5-C7-O9", "value_degrees": 108.6}
{"angle": "O8-C7-O9", "value_degrees": 123.4}
{"angle": "C7-O9-C3", "value_degrees": 111.1}

### Cc1cccc(C(=O)OCS)c1

{"bond": "C1-C2", "length_angstrom": 1.502}
{"bond": "C2:C3", "length_angstrom": 1.396}
{"bond": "C3:C4", "length_angstrom": 1.390}
{"bond": "C4:C5", "length_angstrom": 1.389}
{"bond": "C5:C6", "length_angstrom": 1.393}
{"bond": "C6-C7", "length_angstrom": 1.483}
{"bond": "C7=O8", "length_angstrom": 1.207}
{"bond": "C7-O9", "length_angstrom": 1.348}
{"bond": "O9-C10", "length_angstrom": 1.427}
{"bond": "C10-S11", "length_angstrom": 1.798}
{"bond": "C6:C12", "length_angstrom": 1.394}
{"bond": "C12:C2", "length_angstrom": 1.391}

{"angle": "C1-C2-C3", "value_degrees": 120.8}
{"angle": "C1-C2-C12", "value_degrees": 120.9}
{"angle": "C3-C2-C12", "value_degrees": 118.3}
{"angle": "C2-C3-C4", "value_degrees": 121.1}
{"angle": "C3-C4-C5", "value_degrees": 120.2}
{"angle": "C4-C5-C6", "value_degrees": 119.2}
{"angle": "C5-C6-C7", "value_degrees": 121.9}
{"angle": "C5-C6-C12", "value_degrees": 120.4}
{"angle": "C7-C6-C12", "value_degrees": 117.7}
{"angle": "C6-C7-O8", "value_degrees": 124.7}
{"angle": "C6-C7-O9", "value_degrees": 112.4}
{"angle": "O8-C7-O9", "value_degrees": 122.9}
{"angle": "C7-O9-C10", "value_degrees": 114.7}
{"angle": "O9-C10-S11", "value_degrees": 114.0}